**Computed conformers (gas phase, atoms numbered as in the SMILES, hydrogens last, ±0.4 kJ/mol)**

N#CCOC(=O)c1ccnn1C(N)=O

conformer	shape	energy above the lowest (kJ/mol)
1	C2-C3-O4-C5 -80°; C3-O4-C5-O6 9°; O4-C5-C7-C8 -115°; N10-N11-C12-N13 13°; N11-C12-N13-H19 -172°	0.00
2	C2-C3-O4-C5 179°; C3-O4-C5-O6 -12°; O4-C5-C7-C8 114°; N10-N11-C12-N13 -12°; N11-C12-N13-H19 8°	0.20
3	C2-C3-O4-C5 -77°; C3-O4-C5-O6 -6°; O4-C5-C7-C8 120°; N10-N11-C12-N13 -16°; N11-C12-N13-H19 11°	5.56

N#CCOC(=O)c1csnc1C(=O)NC(N)=O

conformer	shape	energy above the lowest (kJ/mol)
1	C2-C3-O4-C5 -79°; C3-O4-C5-O6 6°; O4-C5-C7-C8 -118°; N10-C11-C12-O13 -166°; C11-C12-N14-C15 -177°; hydrogen bond N16-H···O13 1.95 Å	0.00
2	C2-C3-O4-C5 -80°; C3-O4-C5-O6 6°; O4-C5-C7-C8 -125°; N10-C11-C12-O13 -161°; C11-C12-N14-C15 -177°; hydrogen bond N16-H···O13 1.95 Å	0.16
3	C2-C3-O4-C5 -129°; C3-O4-C5-O6 9°; O4-C5-C7-C8 -122°; N10-C11-C12-O13 -164°; C11-C12-N14-C15 -178°; hydrogen bond N16-H···O13 1.95 Å	3.26
4	C2-C3-O4-C5 176°; C3-O4-C5-O6 1°; O4-C5-C7-C8 9°; N10-C11-C12-O13 -12°; C11-C12-N14-C15 -179°; hydrogen bond N14-H···O6 1.77 Å; hydrogen bond N16-H···O13 1.91 Å	15.92

N#CCOC(=O)c1nc2nc[nH]c2nc1C(=O)Nc1cccnn1

conformer	shape	energy above the lowest (kJ/mol)
1	C2-C3-O4-C5 176°; C3-O4-C5-O6 9°; O4-C5-C7-N8 -100°; N14-C15-C16-O17 -176°; C15-C16-N18-C19 -179°	0.00
2	C2-C3-O4-C5 -95°; C3-O4-C5-O6 -10°; O4-C5-C7-N8 99°; N14-C15-C16-O17 174°; C15-C16-N18-C19 -179°	0.27
3	C2-C3-O4-C5 -81°; C3-O4-C5-O6 7°; O4-C5-C7-N8 -94°; N14-C15-C16-O17 179°; C15-C16-N18-C19 180°	2.75